**Bonds broken and formed (calculated, gas phase, 298.15 K, bond dissociation enthalpies in kcal/mol, from a machine-learned potential, ±0.5 kcal/mol)**

CC=C(O)CC(F)(F)F + CCl → CCC(F)(F)F + CC=C(O)Cl: ΔH -1.5 kcal/mol
  broken: C-C in CC=C(O)CC(F)(F)F 103.3, C-Cl in CCl 83.6
  formed: C-C in CCC(F)(F)F 93.9, C-Cl in CC=C(O)Cl 94.5

COCC(=O)NCN + Cl → COCC(=O)NCCl + N: ΔH 0.5 kcal/mol
  broken: C-N in COCC(=O)NCN 82.6, Cl-H in Cl 103.0
  formed: C-Cl in COCC(=O)NCCl 77.9, N-H in N 107.2

CC(CC#N)[N+](=O)[O-] + ClCl → Cl + N#CCC(CCl)[N+](=O)[O-]: ΔH -25.5 kcal/mol
  broken: H-C in CC(CC#N)[N+](=O)[O-] 104.0, Cl-Cl in ClCl 57.8
  formed: H-Cl in Cl 103.0, C-Cl in N#CCC(CCl)[N+](=O)[O-] 84.3